Geometry and vibrations, calculated (isolated molecules, Å, at the energy minimum)

**F/C=C/C=C\C=C\c1ccc(Cl)cc1, C12H10ClF**

24
F/C=C/C=C\C=C\c1ccc(Cl)cc1 C12H10ClF
Cl -0.7920 1.7009 -5.6460
C -0.2847 1.3696 -4.0254
C 0.9217 -0.3163 2.2277
H 0.9067 -1.0695 4.1763
H 1.8763 0.1627 2.4109
C 0.5213 0.8328 -1.4047
H -2.0221 0.1964 -3.5823
C -0.8942 -1.7291 3.1903
H 1.5321 2.4876 -4.2134
C -1.3503 -2.3938 4.2511
H -1.4922 -1.7337 2.2897
H 1.9421 1.0415 0.2104
C -0.6860 0.3269 -1.9042
F -2.5157 -3.0528 4.2158
C 0.3646 -0.1348 0.9074
C 0.9168 1.8843 -3.5627
H 2.2452 2.0123 -1.8931
C -1.0905 0.5891 -3.2029
C 0.3675 -1.0210 3.2379
H -1.3223 -0.2804 -1.2763
H -0.5872 -0.6012 0.6867
C 0.9896 0.5866 -0.0429
H -0.8552 -2.4697 5.2081
C 1.3086 1.6117 -2.2584

Frequencies (harmonic, cm-1): 16, 42, 60, 99, 127, 154, 163, 230, 245, 259, 320, 349, 401, 412, 470, 489, 523, 535, 636, 653, 709, 718, 778, 832, 834, 845, 859, 881, 925, 959, 974, 980, 1006, 1032, 1052, 1121, 1124, 1149, 1176, 1199, 1230, 1260, 1269, 1291, 1320, 1330, 1342, 1353, 1431, 1461, 1530, 1608, 1628, 1643, 1674, 1702, 3142, 3154, 3172, 3176, 3180, 3194, 3201, 3212, 3214, 3214
Zero-point energy: 480.1 kJ/mol
Entropy at 298.15 K (vibrations below 60 cm^-1 counted as 60): 486.0 J/(mol K)
Rotational constants (GHz): 1.619, 0.165, 0.150

**F/C=C/C=C/C=C/c1ccc(F)cc1, C12H10F2**

24
F/C=C/C=C/C=C/c1ccc(F)cc1 C12H10F2
C 0.2001 -0.5305 0.3532
C 0.7512 -1.8480 0.5558
H 1.7702 -4.3111 1.1054
H 1.0637 -2.3963 -0.3271
C -1.4848 3.4645 -0.5239
C 1.4477 -3.7405 1.9669
H -1.0439 3.3486 -3.8845
H 0.3755 -0.5544 -1.7257
H -0.1006 0.0120 1.2428
H -1.8678 4.1408 0.2258
H -0.1445 1.1120 -3.2727
C -1.0194 3.0181 -2.8570
H 0.5801 -1.8719 2.6501
C -1.4922 3.8440 -1.8562
C -0.5200 1.7710 -2.5013
F 2.0918 -5.5057 3.3453
H -0.9794 1.9210 0.8509
H 1.2921 -3.8149 4.1108
C -0.9822 2.2172 -0.1883
C 0.8939 -2.4207 1.7680
C -0.4880 1.3467 -1.1691
C 1.5755 -4.2804 3.1783
F -1.9754 5.0535 -2.1824
C 0.0565 0.0251 -0.8650

Frequencies (harmonic, cm-1): 22, 45, 51, 90, 136, 169, 200, 225, 271, 276, 373, 400, 410, 426, 447, 461, 525, 576, 602, 648, 721, 795, 809, 824, 834, 862, 870, 892, 921, 953, 966, 974, 1015, 1032, 1113, 1124, 1168, 1177, 1180, 1228, 1243, 1268, 1273, 1316, 1324, 1325, 1332, 1343, 1380, 1447, 1550, 1630, 1646, 1655, 1678, 1705, 3141, 3143, 3148, 3157, 3182, 3184, 3195, 3214, 3216, 3217
Zero-point energy: 482.8 kJ/mol
Entropy at 298.15 K (vibrations below 60 cm^-1 counted as 60): 475.8 J/(mol K)
Rotational constants (GHz): 4.042, 0.158, 0.152

**F/C=C/C=C\C=C/c1ccc(F)cc1, C12H10F2**

24
F/C=C/C=C\C=C/c1ccc(F)cc1 C12H10F2
C 3.4502 -3.6250 -0.4658
F 4.7744 -3.7442 -0.6252
C -1.5913 2.4890 -0.5862
H 1.0893 2.2073 -0.8588
H -0.3589 -1.2381 -0.1626
H -0.6367 0.1284 1.6413
H -3.5219 3.4604 -0.5993
C -2.5583 1.0624 1.5950
C -0.7724 1.5274 0.0164
C 1.2478 0.1462 -0.6095
C 1.4186 -2.3170 -0.3065
C -3.3427 2.0002 0.9499
F -4.5884 2.2248 1.3987
H 3.4632 -1.5562 -0.6284
H 2.2581 0.1940 -0.9956
H -1.2140 3.0503 -1.4306
C -2.8814 2.7271 -0.1327
C -1.2712 0.8335 1.1240
C 2.8509 -2.4353 -0.4851
C 0.5848 1.3157 -0.5045
H 2.9587 -4.5768 -0.3260
H 0.8816 -3.2422 -0.1343
H -2.9484 0.5369 2.4539
C 0.7079 -1.1690 -0.3281

Frequencies (harmonic, cm-1): 25, 38, 85, 99, 117, 161, 205, 247, 272, 307, 392, 418, 426, 430, 497, 515, 564, 584, 642, 703, 725, 769, 782, 809, 833, 847, 850, 869, 931, 964, 979, 985, 1009, 1023, 1034, 1113, 1147, 1156, 1178, 1212, 1244, 1267, 1271, 1280, 1319, 1332, 1342, 1402, 1436, 1481, 1549, 1614, 1635, 1656, 1672, 1702, 3152, 3158, 3176, 3184, 3186, 3198, 3203, 3213, 3216, 3217
Zero-point energy: 484.8 kJ/mol
Entropy at 298.15 K (vibrations below 60 cm^-1 counted as 60): 469.6 J/(mol K)
Rotational constants (GHz): 2.503, 0.201, 0.189